Bond lengths and angles, computed (isolated molecules, atoms numbered as in the SMILES, hydrogens last)

CS[C@H](F)N(C)c1nscc1[C@H](O)[C@H]1CCC[C@H](CO)N1

bond: length (Å)
C1-S2: 1.803
S2-C3: 1.792
C3-F4: 1.376
C3-N5: 1.451
N5-C6: 1.471
N5-C7: 1.434
C7:N8: 1.316
N8:S9: 1.640
S9:C10: 1.700
C10:C11: 1.369
C11-C12: 1.506
C12-O13: 1.416
C12-C14: 1.533
C14-C15: 1.521
C15-C16: 1.524
C16-C17: 1.526
C17-C18: 1.525
C18-C19: 1.525
C19-O20: 1.425
C18-N21: 1.462
C11:C7: 1.424
N21-C14: 1.458

angle: value (degrees)
C1-S2-C3: 99.3
S2-C3-F4: 110.4
S2-C3-N5: 113.3
F4-C3-N5: 106.0
C3-N5-C6: 112.3
C3-N5-C7: 110.8
C6-N5-C7: 110.1
N5-C7-N8: 120.3
N5-C7-C11: 122.4
N8-C7-C11: 117.3
C7-N8-S9: 108.9
N8-S9-C10: 95.4
S9-C10-C11: 109.7
C10-C11-C12: 126.3

CS[C@H](F)N(C)c1nscc1[C@H](O)[C@H]1CCC[C@@H](CO)N1

bond: length (Å)
C1-S2: 1.804
S2-C3: 1.797
C3-F4: 1.378
C3-N5: 1.450
N5-C6: 1.472
N5-C7: 1.428
C7:N8: 1.320
N8:S9: 1.640
S9:C10: 1.698
C10:C11: 1.368
C11-C12: 1.496
C12-O13: 1.415
C12-C14: 1.533
C14-C15: 1.523
C15-C16: 1.524
C16-C17: 1.524
C17-C18: 1.518
C18-C19: 1.509
C19-O20: 1.423
C18-N21: 1.461
C11:C7: 1.423
N21-C14: 1.465

angle: value (degrees)
C1-S2-C3: 98.3
S2-C3-F4: 110.4
S2-C3-N5: 112.4
F4-C3-N5: 106.8
C3-N5-C6: 111.3
C3-N5-C7: 110.6
C6-N5-C7: 110.4
N5-C7-N8: 119.8
N5-C7-C11: 123.6
N8-C7-C11: 116.6
C7-N8-S9: 109.1
N8-S9-C10: 95.5
S9-C10-C11: 109.4
C10-C11-C12: 124.7

CS[C@H](F)N(C)c1nscc1[C@H](O)[C@@H]1CCC[C@H](CO)N1

bond: length (Å)
C1-S2: 1.804
S2-C3: 1.822
C3-F4: 1.393
C3-N5: 1.414
N5-C6: 1.463
N5-C7: 1.416
C7:N8: 1.319
N8:S9: 1.643
S9:C10: 1.699
C10:C11: 1.368
C11-C12: 1.510
C12-O13: 1.414
C12-C14: 1.533
C14-C15: 1.521
C15-C16: 1.523
C16-C17: 1.523
C17-C18: 1.520
C18-C19: 1.519
C19-O20: 1.414
C18-N21: 1.470
C11:C7: 1.428
N21-C14: 1.466

angle: value (degrees)
C1-S2-C3: 101.3
S2-C3-F4: 109.5
S2-C3-N5: 112.0
F4-C3-N5: 113.3
C3-N5-C6: 114.4
C3-N5-C7: 118.0
C6-N5-C7: 114.0
N5-C7-N8: 121.3
N5-C7-C11: 121.9
N8-C7-C11: 116.8
C7-N8-S9: 109.0
N8-S9-C10: 95.5
S9-C10-C11: 109.5
C10-C11-C12: 124.5

CS[C@H](F)N(C)c1nscc1[C@H](O)[C@@H]1CCC[C@@H](CO)N1

bond: length (Å)
C1-S2: 1.804
S2-C3: 1.820
C3-F4: 1.392
C3-N5: 1.417
N5-C6: 1.457
N5-C7: 1.392
C7:N8: 1.321
N8:S9: 1.644
S9:C10: 1.694
C10:C11: 1.368
C11-C12: 1.502
C12-O13: 1.421
C12-C14: 1.539
C14-C15: 1.519
C15-C16: 1.530
C16-C17: 1.540
C17-C18: 1.526
C18-C19: 1.519
C19-O20: 1.420
C18-N21: 1.466
C11:C7: 1.446
N21-C14: 1.475

angle: value (degrees)
C1-S2-C3: 95.9
S2-C3-F4: 104.6
S2-C3-N5: 115.8
F4-C3-N5: 109.2
C3-N5-C6: 117.2
C3-N5-C7: 119.3
C6-N5-C7: 116.8
N5-C7-N8: 117.6
N5-C7-C11: 126.5
N8-C7-C11: 115.8
C7-N8-S9: 110.1
N8-S9-C10: 94.8
S9-C10-C11: 110.7
C10-C11-C12: 121.2